Electron affinities of radicals, calculated (gas phase, 298.15 K, ±2 kJ/mol)

radical: anion, electron affinity (kJ/mol)
CC([NH])CCF: CC([NH-])CCF, 99.4
C=C(C)C=C[CH]C#N: C=C(C)C=C[CH-]C#N, 180.0
[CH2]S(=O)(=O)CC(=O)OO: [CH2-]S(=O)(=O)CC(=O)OO, 293.3
CS(=O)(=O)CC(=O)O[O]: CS(=O)(=O)CC(=O)O[O-], 301.8
CS(=O)(=O)[CH]C(=O)OO: CS(=O)(=O)[CH-]C(=O)OO, 355.8